# Calculated isomers (isolated molecules, 298.15 K, ±0.3 kcal/mol)

## C7H13ClOSi

{"isomer": "C[Si](C)(C)[C@H](C=O)/C=C\\Cl", "delta_h_relative_to_the_lowest_isomer_listed_kcal_per_mol": 0.0}
{"isomer": "C[Si](C)(C)[C@H](C=O)/C=C/Cl", "delta_h_relative_to_the_lowest_isomer_listed_kcal_per_mol": 2.1}

## C14H24ClN3O4

{"isomer": "CO[C@H]1[C@H](C(=O)N[C@@]2(Cl)CCCN2C)CCCC[C@@H]1[N+](=O)[O-]", "delta_h_relative_to_the_lowest_isomer_listed_kcal_per_mol": 0.0}
{"isomer": "CO[C@H]1[C@H](C(=O)N[C@]2(Cl)CCCN2C)CCCC[C@H]1[N+](=O)[O-]", "delta_h_relative_to_the_lowest_isomer_listed_kcal_per_mol": 0.1}
{"isomer": "CO[C@H]1[C@@H](C(=O)N[C@]2(Cl)CCCN2C)CCCC[C@H]1[N+](=O)[O-]", "delta_h_relative_to_the_lowest_isomer_listed_kcal_per_mol": 0.1}
{"isomer": "CO[C@H]1[C@H](C(=O)N[C@@]2(Cl)CCCN2C)CCCC[C@H]1[N+](=O)[O-]", "delta_h_relative_to_the_lowest_isomer_listed_kcal_per_mol": 0.3}

## C12H15F3N3O4P

{"isomer": "CP(C)C#C[C@H](OC(F)(F)F)[C@@](CNN)(c1ccco1)[N+](=O)[O-]", "delta_h_relative_to_the_lowest_isomer_listed_kcal_per_mol": 0.0}
{"isomer": "CP(C)C#C[C@H](OC(F)(F)F)[C@](CNN)(c1ccco1)[N+](=O)[O-]", "delta_h_relative_to_the_lowest_isomer_listed_kcal_per_mol": 0.8}